Calculated acidities of CN(CF)C(=O)CS (isolated molecules, 298.15 K, ±0.02 eV)

| ion formed | atom | deprotonation enthalpy (eV) |
| --- | --- | --- |
| CN(CF)C(=O)C[S-] | S | 14.753 |
| CN(CF)C(=O)[CH-]S | C | 15.561 |